Computed conformers of CP(C)C[C@](O)(C#N)CN (gas phase, atoms numbered as in the SMILES, hydrogens last, from a machine-learned potential, ±0.1 kcal/mol):

| conformer | shape | relative energy (kcal/mol) |
| --- | --- | --- |
| 1 | C1-P2-C4-C5 -93°; P2-C4-C5-O6 177°; C4-C5-O6-H19 160°; C4-C5-C9-N10 -171°; C5-C9-N10-H22 -83°; hydrogen bond O6-H···N10 2.11 Å | 0.00 |
| 2 | C1-P2-C4-C5 -161°; P2-C4-C5-O6 56°; C4-C5-O6-H19 -49°; C4-C5-C9-N10 -180°; C5-C9-N10-H22 53° | 0.60 |
| 3 | C1-P2-C4-C5 94°; P2-C4-C5-O6 63°; C4-C5-O6-H19 160°; C4-C5-C9-N10 -172°; C5-C9-N10-H22 -81°; hydrogen bond O6-H···N10 2.13 Å | 1.47 |
| 4 | C1-P2-C4-C5 -71°; P2-C4-C5-O6 50°; C4-C5-O6-H19 158°; C4-C5-C9-N10 -173°; C5-C9-N10-H22 159°; hydrogen bond O6-H···N10 2.10 Å | 1.69 |
| 5 | C1-P2-C4-C5 161°; P2-C4-C5-O6 -69°; C4-C5-O6-H19 161°; C4-C5-C9-N10 -174°; C5-C9-N10-H22 160°; hydrogen bond O6-H···N10 2.15 Å | 1.77 |